**Computed vibrations (isolated molecules, harmonic)**

**CP(C)c1nncn1/C(=N\c1ccc(F)cc1)S(C)(=O)=O, C12H14FN4O2PS**

Frequencies (harmonic, cm-1): 32, 37, 44, 48, 54, 58, 95, 110, 126, 155, 179, 193, 202, 206, 215, 224, 240, 259, 269, 306, 334, 346, 391, 405, 422, 438, 460, 485, 505, 534, 556, 617, 651, 662, 692, 695, 699, 728, 732, 767, 778, 825, 839, 851, 856, 860, 898, 923, 955, 959, 968, 975, 978, 982, 1002, 1022, 1031, 1115, 1170, 1175, 1184, 1213, 1239, 1274, 1294, 1313, 1316, 1322, 1331, 1356, 1375, 1381, 1444, 1451, 1455, 1456, 1461, 1470, 1473, 1484, 1509, 1543, 1637, 1652, 1708, 3036, 3038, 3069, 3128, 3129, 3138, 3140, 3174, 3198, 3202, 3208, 3221, 3222, 3278
Zero-point energy: 675 kJ/mol
Entropy at 298.15 K (vibrations below 60 cm^-1 counted as 60): 631.9 J/(mol K)
Rotational constants (GHz): 0.383, 0.211, 0.177

**CP(C)c1nncn1[C@H](S)C(=O)O[C@H](NO)/C(=N\O)C(F)F, C9H14F2N5O4PS**

Frequencies (harmonic, cm-1): 13, 21, 35, 43, 51, 54, 65, 79, 98, 109, 119, 124, 176, 182, 190, 200, 210, 228, 230, 243, 256, 265, 286, 289, 326, 355, 367, 375, 383, 410, 438, 470, 478, 511, 551, 571, 607, 667, 673, 695, 711, 736, 744, 759, 834, 839, 843, 846, 855, 893, 899, 929, 948, 963, 985, 994, 1003, 1010, 1032, 1084, 1095, 1142, 1168, 1176, 1209, 1222, 1262, 1265, 1273, 1316, 1330, 1348, 1368, 1378, 1383, 1391, 1403, 1409, 1446, 1461, 1463, 1471, 1476, 1492, 1498, 1522, 1715, 1830, 2679, 3034, 3036, 3077, 3116, 3118, 3127, 3129, 3136, 3139, 3259, 3504, 3806, 3835
Zero-point energy: 675 kJ/mol
Entropy at 298.15 K (vibrations below 60 cm^-1 counted as 60): 689.2 J/(mol K)
Rotational constants (GHz): 0.366, 0.176, 0.163

**CP(C)c1nncn1[C@H](S)C(=O)O[C@@H](NO)/C(=N/O)C(F)F, C9H14F2N5O4PS**

Frequencies (harmonic, cm-1): 11, 18, 25, 40, 47, 62, 76, 90, 98, 111, 122, 128, 158, 171, 186, 197, 209, 214, 235, 248, 259, 271, 287, 298, 312, 350, 360, 372, 377, 399, 420, 448, 467, 491, 542, 613, 660, 661, 682, 696, 708, 733, 738, 762, 782, 830, 843, 845, 860, 892, 898, 929, 958, 972, 982, 990, 1010, 1039, 1040, 1060, 1127, 1148, 1176, 1196, 1217, 1227, 1257, 1263, 1314, 1322, 1329, 1344, 1376, 1383, 1395, 1403, 1408, 1419, 1434, 1457, 1461, 1471, 1474, 1488, 1499, 1526, 1716, 1800, 2607, 3038, 3040, 3115, 3128, 3128, 3134, 3143, 3143, 3155, 3259, 3488, 3824, 3839
Zero-point energy: 676 kJ/mol
Entropy at 298.15 K (vibrations below 60 cm^-1 counted as 60): 690.2 J/(mol K)
Rotational constants (GHz): 0.347, 0.152, 0.139

**CP(C)c1nncn1Cc1nc(F)c(C(F)(F)F)cc1[N+](=O)[O-], C11H10F4N5O2P**

Frequencies (harmonic, cm-1): 15, 22, 40, 42, 50, 63, 71, 117, 120, 134, 153, 183, 195, 199, 211, 226, 245, 249, 271, 293, 315, 330, 356, 380, 412, 424, 460, 476, 498, 554, 584, 604, 628, 663, 664, 694, 695, 707, 732, 757, 769, 789, 790, 805, 836, 839, 883, 898, 926, 959, 975, 977, 984, 1039, 1044, 1117, 1170, 1200, 1212, 1214, 1217, 1245, 1297, 1310, 1316, 1331, 1338, 1381, 1392, 1405, 1408, 1450, 1460, 1463, 1468, 1471, 1472, 1485, 1498, 1529, 1592, 1629, 1679, 3038, 3040, 3089, 3131, 3131, 3136, 3139, 3141, 3237, 3263
Zero-point energy: 583 kJ/mol
Entropy at 298.15 K (vibrations below 60 cm^-1 counted as 60): 643.0 J/(mol K)
Rotational constants (GHz): 0.335, 0.167, 0.140

**CP(C)c1nncnc1[C@H](N)[C@@](N)(c1nnno1)C(F)(F)F, C9H12F3N8OP**

Frequencies (harmonic, cm-1): 25, 38, 44, 47, 58, 64, 97, 113, 135, 158, 171, 191, 195, 216, 218, 234, 252, 270, 287, 290, 305, 332, 353, 356, 364, 389, 409, 426, 464, 496, 548, 576, 602, 644, 677, 686, 691, 706, 730, 734, 768, 779, 828, 836, 839, 874, 879, 896, 921, 964, 974, 975, 979, 989, 1036, 1046, 1083, 1094, 1123, 1162, 1194, 1209, 1226, 1236, 1282, 1290, 1299, 1312, 1313, 1328, 1370, 1409, 1428, 1438, 1457, 1462, 1472, 1474, 1485, 1539, 1577, 1580, 1648, 1659, 3034, 3039, 3117, 3128, 3129, 3134, 3141, 3206, 3500, 3507, 3601, 3602
Zero-point energy: 631 kJ/mol
Entropy at 298.15 K (vibrations below 60 cm^-1 counted as 60): 636.9 J/(mol K)
Rotational constants (GHz): 0.455, 0.197, 0.182

**CP(C)c1nncnc1/C=N\O, C6H9N4OP**

Frequencies (harmonic, cm-1): 45, 78, 91, 141, 166, 188, 208, 227, 252, 262, 287, 387, 398, 425, 481, 533, 625, 686, 705, 738, 800, 824, 832, 837, 885, 893, 918, 926, 968, 973, 997, 1028, 1130, 1180, 1287, 1300, 1322, 1338, 1374, 1417, 1459, 1462, 1476, 1479, 1529, 1537, 1585, 1626, 3035, 3044, 3126, 3133, 3134, 3150, 3194, 3213, 3368
Zero-point energy: 411 kJ/mol
Entropy at 298.15 K (vibrations below 60 cm^-1 counted as 60): 454.2 J/(mol K)
Rotational constants (GHz): 1.221, 0.654, 0.456